## Calculated geometry (gas phase, Å, at the energy minimum)

26
C11H12O3
C 1.6036 0.0408 -0.2750
H -2.3601 -1.7326 2.6010
H 2.0669 -0.8527 1.6273
H 3.6779 -0.4277 -0.0639
C -1.5737 1.4996 -2.8826
H -1.7408 -1.5692 4.2601
H -0.9405 2.3802 -2.7744
C 3.0317 0.1281 -0.7472
H -2.0894 -0.1202 0.8833
H 0.8231 0.8888 -2.0749
C -1.7293 -1.1405 3.2637
C 1.2921 -0.4808 0.9698
C -0.0358 -0.5431 1.4102
C -0.3090 -1.1212 2.7636
C -0.7531 0.4365 -0.6780
O 0.6025 -1.5592 3.4360
H 2.9526 -1.2408 -2.1235
O -3.0315 0.8135 -1.1385
H 3.3639 1.1655 -0.7462
C -1.8870 0.9087 -1.5332
H -1.0339 0.7820 -3.5000
C -1.0517 -0.0838 0.5853
C 0.5700 0.4977 -1.0991
H -2.5043 1.7745 -3.3676
O 3.1945 -0.3131 -2.0858
H -2.1388 -0.1310 3.2892
SMILES: CC(=O)c1cc(CO)cc(C(C)=O)c1